## Computed enthalpies of homolysis (gas phase, 298.15 K, ±0.02 eV)

### C=CCOC=Cc1ccc(OC)cc1

bond	radicals formed	enthalpy of homolysis (eV)
C-O	[CH2]C=C (allyl radical) + COc1ccc(C=C[O])cc1	1.734
C-O	C=CCOC=Cc1ccc([O])cc1 + [CH3] (methyl radical)	2.604
C-H	C=C[CH]OC=Cc1ccc(OC)cc1 + [H] (hydrogen atom)	3.581
C-H	[CH2]Oc1ccc(C=COCC=C)cc1 + [H] (hydrogen atom)	4.222
C-C	[CH]=C (vinyl radical) + [CH2]OC=Cc1ccc(OC)cc1	4.254
C-O	C=CC[O] + [CH]=Cc1ccc(OC)cc1	4.344
C-O	C=CCOC=Cc1cc[c]cc1 + C[O] (methoxy radical)	4.416
C-H	C=CCOC=[C]c1ccc(OC)cc1 + [H] (hydrogen atom)	4.519
C-H	C=CCO[C]=Cc1ccc(OC)cc1 + [H] (hydrogen atom)	4.720
C-H	C=[C]COC=Cc1ccc(OC)cc1 + [H] (hydrogen atom)	4.750
C-H	[CH]=CCOC=Cc1ccc(OC)cc1 + [H] (hydrogen atom)	4.843
C-H	C=CCOC=Cc1c[c]c(OC)cc1 + [H] (hydrogen atom)	4.865
C-H	C=CCOC=Cc1[c]cc(OC)cc1 + [H] (hydrogen atom)	4.875
C-C	[CH]=COCC=C + COc1cc[c]cc1	5.115

### CC(=O)c1cccc(NCCN)c1

bond	radicals formed	enthalpy of homolysis (eV)
C-C	[CH2]Nc1cccc(C(C)=O)c1 + [CH2]N	3.271
C-N	CC(=O)c1cccc([NH])c1 + [CH2]CN	3.300
C-C	[CH3] (methyl radical) + NCCNc1cccc([C]=O)c1	3.654
C-N	[CH2]CNc1cccc(C(C)=O)c1 + [NH2] (amino radical)	3.797
N-H	CC(=O)c1cccc([N]CCN)c1 + [H] (hydrogen atom)	3.886
C-H	CC(=O)c1cccc(N[CH]CN)c1 + [H] (hydrogen atom)	3.903
C-H	CC(=O)c1cccc(NC[CH]N)c1 + [H] (hydrogen atom)	4.052
C-H	[CH2]C(=O)c1cccc(NCCN)c1 + [H] (hydrogen atom)	4.167
C-C	C[C]=O (acetyl radical) + NCCNc1c[c]ccc1	4.245
N-H	CC(=O)c1cccc(NCC[NH])c1 + [H] (hydrogen atom)	4.355
C-N	CC(=O)c1c[c]ccc1 + [NH]CCN	4.412
C-H	CC(=O)c1[c]c(NCCN)ccc1 + [H] (hydrogen atom)	4.856
C-H	CC(=O)c1c[c]cc(NCCN)c1 + [H] (hydrogen atom)	4.872
C-H	CC(=O)c1[c]ccc(NCCN)c1 + [H] (hydrogen atom)	4.875
C-H	CC(=O)c1cc[c]c(NCCN)c1 + [H] (hydrogen atom)	4.884

### O=C=NCCCl

bond	radicals formed	enthalpy of homolysis (eV)
C-C	[CH2]N=C=O + [CH2]Cl	3.578
C-Cl	[CH2]CN=C=O + [Cl] (chlorine atom)	3.700
C-N	[N]=C=O + [CH2]CCl	3.948
C-H	O=C=N[CH]CCl + [H] (hydrogen atom)	4.011
C-H	O=C=NC[CH]Cl + [H] (hydrogen atom)	4.283